Conformers, calculated (gas phase, atoms numbered as in the SMILES, hydrogens last, machine-learned potential, ±0.004 eV):

C=C[C@@H](O/C=C/OC(F)(F)F)C(=C)C

conformer: shape, relative energy (eV)
1: C1-C2-C3-O4 -4°; C2-C3-O4-C5 -169°; C3-O4-C5-C6 1°; C5-C6-O7-C8 120°; C6-O7-C8-F9 58°, 0.000
2: C1-C2-C3-O4 126°; C2-C3-O4-C5 -168°; C3-O4-C5-C6 1°; C5-C6-O7-C8 125°; C6-O7-C8-F9 58°, 0.037
3: C1-C2-C3-O4 -3°; C2-C3-O4-C5 -173°; C3-O4-C5-C6 -160°; C5-C6-O7-C8 119°; C6-O7-C8-F9 57°, 0.046
4: C1-C2-C3-O4 129°; C2-C3-O4-C5 -160°; C3-O4-C5-C6 -9°; C5-C6-O7-C8 -119°; C6-O7-C8-F9 63°, 0.047
5: C1-C2-C3-O4 140°; C2-C3-O4-C5 -71°; C3-O4-C5-C6 -2°; C5-C6-O7-C8 -121°; C6-O7-C8-F9 63°, 0.057

C=CCC1C=CC=C1

1: C1-C2-C3-C4 117°; C2-C3-C4-C5 176°, 0.000
2: C1-C2-C3-C4 117°; C2-C3-C4-C5 -180°, 0.011
3: C1-C2-C3-C4 123°; C2-C3-C4-C5 61°, 0.024
4: C1-C2-C3-C4 -7°; C2-C3-C4-C5 174°, 0.030
5: C1-C2-C3-C4 0°; C2-C3-C4-C5 62°, 0.090

18
C=CCC1C=CC=C1 conformer 1, 0.000 eV
C 2.068 0.819 -1.911
C 1.774 -0.182 -1.084
C 1.154 -0.015 0.268
C -0.229 -0.680 0.358
C -0.833 -0.611 1.731
C -2.034 -0.007 1.670
C -2.308 0.367 0.279
C -1.273 -0.014 -0.493
H 1.874 1.847 -1.635
H 2.511 0.638 -2.879
H 1.977 -1.202 -1.395
H 1.056 1.045 0.508
H 1.802 -0.466 1.024
H -0.125 -1.730 0.056
H -0.349 -0.995 2.616
H -2.696 0.182 2.500
H -3.200 0.874 -0.057
H -1.171 0.132 -1.557

18
C=CCC1C=CC=C1 conformer 2, 0.011 eV
C -2.365 2.085 -0.178
C -1.757 0.964 0.207
C -0.815 0.182 -0.654
C 0.612 0.126 -0.081
C 1.551 -0.657 -0.953
C 2.096 -1.665 -0.249
C 1.575 -1.625 1.121
C 0.715 -0.596 1.234
H -2.210 2.495 -1.168
H -3.035 2.618 0.481
H -1.939 0.581 1.204
H -0.781 0.628 -1.650
H -1.173 -0.845 -0.764
H 0.973 1.154 0.033
H 1.729 -0.426 -1.993
H 2.801 -2.394 -0.619
H 1.846 -2.317 1.903
H 0.177 -0.308 2.124

18
C=CCC1C=CC=C1 conformer 3, 0.024 eV
C -0.466 0.997 2.478
C 0.009 0.064 1.655
C -0.846 -0.805 0.788
C -0.487 -0.701 -0.704
C 0.919 -1.119 -1.036
C 1.541 -0.129 -1.702
C 0.622 1.005 -1.841
C -0.551 0.693 -1.260
H -1.529 1.180 2.565
H 0.192 1.603 3.083
H 1.081 -0.087 1.584
H -1.895 -0.538 0.927
H -0.736 -1.850 1.091
H -1.183 -1.341 -1.259
H 1.331 -2.083 -0.778
H 2.552 -0.153 -2.080
H 0.865 1.937 -2.328
H -1.420 1.327 -1.183

18
C=CCC1C=CC=C1 conformer 4, 0.030 eV
C -0.069 -1.489 2.212
C -1.000 -1.501 1.259
C -0.877 -0.926 -0.121
C 0.392 -0.114 -0.393
C 0.506 0.305 -1.832
C 0.604 1.644 -1.913
C 0.558 2.206 -0.560
C 0.438 1.204 0.331
H -0.256 -1.950 3.171
H 0.897 -1.026 2.070
H -1.948 -1.984 1.471
H -0.934 -1.749 -0.840
H -1.744 -0.292 -0.325
H 1.264 -0.721 -0.123
H 0.502 -0.393 -2.657
H 0.697 2.223 -2.819
H 0.606 3.259 -0.330
H 0.364 1.304 1.402

C[C@@](N)(Cl)[C@@H]1NCC[C@@H](F)S1

1: C1-C2-N3-H15 180°; C1-C2-C5-N6 -54°; C2 on C5 equatorial; F10 on C9 axial, 0.000
2: C1-C2-N3-H15 166°; C1-C2-C5-N6 168°; C2 on C5 equatorial; F10 on C9 axial, 0.103
3: C1-C2-N3-H15 170°; C1-C2-C5-N6 61°; C2 on C5 equatorial; F10 on C9 axial, 0.130
4: C1-C2-N3-H15 -47°; C1-C2-C5-N6 -56°; C2 on C5 equatorial; F10 on C9 axial, 0.180
5: C1-C2-N3-H15 61°; C1-C2-C5-N6 -179°; C2 on C5 equatorial; F10 on C9 axial, 0.215

C[C@@](N)(Cl)[C@H]1NCC[C@H](F)S1

1: C1-C2-N3-H15 60°; C1-C2-C5-N6 -179°; C2 on C5 equatorial; F10 on C9 axial, 0.000
2: C1-C2-N3-H15 175°; C1-C2-C5-N6 61°; C2 on C5 equatorial; F10 on C9 axial, 0.056
3: C1-C2-N3-H15 179°; C1-C2-C5-N6 -51°; C2 on C5 equatorial; F10 on C9 axial, 0.136
4: C1-C2-N3-H15 180°; C1-C2-C5-N6 -48°; C2 on C5 equatorial; F10 on C9 axial, 0.169
5: C1-C2-N3-H15 -158°; C1-C2-C5-N6 178°; C2 on C5 equatorial; F10 on C9 axial, 0.179

OCc1ccc2ccc(F)cc2n1

1: H14-O1-C2-C3 1°; O1-C2-C3-C4 179°; hydrogen bond O1-H···N13 1.99 Å, 0.000
2: H14-O1-C2-C3 -179°; O1-C2-C3-C4 1°, 0.119

Cn1ccc(OC(=O)N2CCO[C@@H]2NCC#N)n1

1: C4-C5-O6-C7 -76°; C5-O6-C7-O8 -7°; O6-C7-N9-C10 -1°; O12-C13-N14-C15 -60°; C13-N14-C15-C16 -71°, 0.000
2: C4-C5-O6-C7 27°; C5-O6-C7-O8 -1°; O6-C7-N9-C10 -9°; O12-C13-N14-C15 68°; C13-N14-C15-C16 61°, 0.062
3: C4-C5-O6-C7 -8°; C5-O6-C7-O8 0°; O6-C7-N9-C10 -1°; O12-C13-N14-C15 73°; C13-N14-C15-C16 -178°, 0.108
4: C4-C5-O6-C7 1°; C5-O6-C7-O8 0°; O6-C7-N9-C10 10°; O12-C13-N14-C15 -66°; C13-N14-C15-C16 176°, 0.110
5: C4-C5-O6-C7 -5°; C5-O6-C7-O8 1°; O6-C7-N9-C10 -177°; O12-C13-N14-C15 74°; C13-N14-C15-C16 -178°, 0.114